# Reaction energies, computed (gas phase, 298.15 K, from a machine-learned potential, ±0.7 kcal/mol)

reaction: type | reaction enthalpy (kcal/mol) | ΔG (kcal/mol) | log10 K
- COC(CCF)=NCS(C)(=O)=O + C ⇌ CCF + COC(C)=NCS(C)(=O)=O: exchange of groups with methane | 1.2 | -1.3 | 0.9
- COC(CCF)=NCS(C)(=O)=O + ClCl ⇌ COC(CCF)=NC(Cl)S(C)(=O)=O + Cl: chlorination of a saturated carbon | -26.2 | -25.6 | 18.7